**Conformers (computed, isolated molecules, atoms numbered as in the SMILES, hydrogens last, ±0.1 kcal/mol)**

Cc1ccc(/N=C/[C@]2(F)CO2)cc1F

conformer: shape, energy above the lowest (kcal/mol)
- 1: C4-C5-N6-C7 141°; N6-C7-C8-F9 149°, 0.00
- 2: C4-C5-N6-C7 44°; N6-C7-C8-F9 158°, 0.05

Cc1ccc(/N=C\[C@]2(F)CO2)cc1F

- 1: C4-C5-N6-C7 -54°; N6-C7-C8-F9 104°, 0.00
- 2: C4-C5-N6-C7 130°; N6-C7-C8-F9 105°, 0.15
- 3: C4-C5-N6-C7 -106°; N6-C7-C8-F9 171°, 1.00
- 4: C4-C5-N6-C7 56°; N6-C7-C8-F9 -114°, 2.09

Cc1ccc(/N=C/[C@]2(O[C@@H]3CS3)OC[C@H]3OCCC[C@@]3(Br)S2)o1

- 1: C4-C5-N6-C7 179°; N6-C7-C8-O9 -18°; C7-C8-O9-C10 71°; C8-O9-C10-C11 175°, 0.00
- 2: C4-C5-N6-C7 -178°; N6-C7-C8-O9 126°; C7-C8-O9-C10 -61°; C8-O9-C10-C11 167°, 1.41
- 3: C4-C5-N6-C7 178°; N6-C7-C8-O9 -77°; C7-C8-O9-C10 -57°; C8-O9-C10-C11 167°, 1.42
- 4: C4-C5-N6-C7 -178°; N6-C7-C8-O9 -45°; C7-C8-O9-C10 -53°; C8-O9-C10-C11 -175°, 2.55

Cc1ccc(/N=C\[C@]2(O[C@H]3CS3)OC[C@H]3OCCC[C@@]3(Br)S2)o1

- 1: C4-C5-N6-C7 175°; N6-C7-C8-O9 -50°; C7-C8-O9-C10 -51°; C8-O9-C10-C11 -166°, 0.00
- 2: C4-C5-N6-C7 169°; N6-C7-C8-O9 -46°; C7-C8-O9-C10 -50°; C8-O9-C10-C11 -163°, 0.02
- 3: C4-C5-N6-C7 167°; N6-C7-C8-O9 -48°; C7-C8-O9-C10 -48°; C8-O9-C10-C11 117°, 1.09
- 4: C4-C5-N6-C7 2°; N6-C7-C8-O9 -49°; C7-C8-O9-C10 -51°; C8-O9-C10-C11 -165°, 2.43
- 5: C4-C5-N6-C7 170°; N6-C7-C8-O9 -43°; C7-C8-O9-C10 -71°; C8-O9-C10-C11 96°, 5.48